## Electron affinities of radicals, computed (isolated molecules, 298.15 K, ±0.7 kcal/mol)

radical: anion, electron affinity (kcal/mol)
Cc1ccc(O[C](O)S(=O)(=O)NC23CCCCC2CCC3)nn1: Cc1ccc(O[C-](O)S(=O)(=O)NC23CCCCC2CCC3)nn1, 43.9
Cc1ccc(OC(O)S(=O)(=O)[N]C23CCCCC2CCC3)nn1: Cc1ccc(OC(O)S(=O)(=O)[N-]C23CCCCC2CCC3)nn1, 82.4
N#Cc1cccc2cc([S])[nH]c12: N#Cc1cccc2cc([S-])[nH]c12, 65.0
N#Cc1cccc2c1[N]C(S)=C2: N#Cc1cccc2cc(S)[n-]c12, 72.8